Bonds broken and formed, calculated (gas phase, 298.15 K, bond dissociation enthalpies in kcal/mol, from a machine-learned potential, ±0.6 kcal/mol):

CC(C)c1nccc(S(C)(=O)=O)n1 + CCl -> C + CC(C)c1nc(Cl)cc(S(C)(=O)=O)n1
Broken: H-C in CC(C)c1nccc(S(C)(=O)=O)n1 106.7, C-Cl in CCl 83.6
Formed: H-C in C 104.7, C-Cl in CC(C)c1nc(Cl)cc(S(C)(=O)=O)n1 91.8
ΔH = 190.3 - 196.5 = -6.2 kcal/mol

NCCS(=O)(=O)O + ClCl -> O=S(=O)(O)CCl + NCCl
Broken: C-C in NCCS(=O)(=O)O 91.4, Cl-Cl in ClCl 57.8
Formed: C-Cl in O=S(=O)(O)CCl 81.9, C-Cl in NCCl 81.9
ΔH = 149.2 - 163.8 = -14.6 kcal/mol

COCCc1cccc(Cc2ccccc2)c1 + F -> FCc1ccccc1 + COCCc1ccccc1
Broken: C-C in COCCc1cccc(Cc2ccccc2)c1 90.7, F-H in F 136.3
Formed: C-F in FCc1ccccc1 98.9, C-H in COCCc1ccccc1 112.5
ΔH = 227.0 - 211.4 = 15.6 kcal/mol